Bond dissociation enthalpy by substituent, calculated (isolated molecules, 298.15 K, ±0.4 kcal/mol):

| substituent | molecule | product | bond dissociation enthalpy (kcal/mol) |
| --- | --- | --- | --- |
| chloro | NCCCCl | [CH2]CN + [CH2]Cl | 89.5 |
| 4-aminophenyl | NCCCc1ccc(N)cc1 | [CH2]CN + [CH2]c1ccc(N)cc1 | 76.8 |
| phenyl | NCCCc1ccccc1 | [CH2]CN + [CH2]c1ccccc1 | 78.0 |
| methylsulfonyl | CS(=O)(=O)CCCN | [CH2]S(C)(=O)=O + [CH2]CN | 94.2 |
| azido | [N-]=[N+]=NCCCN | [CH2]N=[N+]=[N-] + [CH2]CN | 82.4 |
| 2-thienyl | NCCCc1cccs1 | [CH2]CN + [CH2]c1cccs1 | 75.7 |
| methoxycarbonyl | COC(=O)CCCN | [CH2]C(=O)OC + [CH2]CN | 87.1 |
| hydroxy | NCCCO | [CH2]CN + [CH2]O | 89.5 |
| 4-pyridyl | NCCCc1ccncc1 | [CH2]CN + [CH2]c1ccncc1 | 79.3 |
| tert-butyl | CC(C)(C)CCCN | [CH2]C(C)(C)C + [CH2]CN | 88.9 |
| methyl | CCCCN | [CH2]C + [CH2]CN | 88.6 |
| methoxy | COCCCN | [CH2]OC + [CH2]CN | 87.0 |

| substituent | molecule | product | bond dissociation enthalpy (kcal/mol) |
| --- | --- | --- | --- |
| chloro | CN(CCl)C(=O)CC(=O)O | [CH2]N(CCl)C(=O)CC(=O)O + [H] | 95.6 |
| dimethylamino | CN(C)CN(C)C(=O)CC(=O)O | [CH2]N(CN(C)C)C(=O)CC(=O)O + [H] | 95.3 |
| hydroxymethyl | CN(CCO)C(=O)CC(=O)O | [CH2]N(CCO)C(=O)CC(=O)O + [H] | 93.8 |
| bromo | CN(CBr)C(=O)CC(=O)O | [CH2]N(CBr)C(=O)CC(=O)O + [H] | 95.8 |
| cyclopropyl | CN(CC1CC1)C(=O)CC(=O)O | [CH2]N(CC1CC1)C(=O)CC(=O)O + [H] | 92.9 |
| vinyl | C=CCN(C)C(=O)CC(=O)O | [CH2]N(CC=C)C(=O)CC(=O)O + [H] | 94.2 |
| cyano | CN(CC#N)C(=O)CC(=O)O | [CH2]N(CC#N)C(=O)CC(=O)O + [H] | 94.8 |
| acetyl | CC(=O)CN(C)C(=O)CC(=O)O | [CH2]N(CC(C)=O)C(=O)CC(=O)O + [H] | 94.4 |
| formyl | CN(CC=O)C(=O)CC(=O)O | [CH2]N(CC=O)C(=O)CC(=O)O + [H] | 94.4 |
| isopropyl | CC(C)CN(C)C(=O)CC(=O)O | [CH2]N(CC(C)C)C(=O)CC(=O)O + [H] | 93.1 |
| ethynyl | C#CCN(C)C(=O)CC(=O)O | C#CCN([CH2])C(=O)CC(=O)O + [H] | 94.2 |
| hydroxy | CN(CO)C(=O)CC(=O)O | [CH2]N(CO)C(=O)CC(=O)O + [H] | 95.0 |

| substituent | molecule | product | bond dissociation enthalpy (kcal/mol) |
| --- | --- | --- | --- |
| methylthio | CSCSCSC | CS[CH]SCSC + [H] | 89.5 |
| ethyl | CCCSCSC | CC[CH]SCSC + [H] | 93.9 |
| cyano | CSCSCC#N | CSCS[CH]C#N + [H] | 87.1 |
| methylsulfonyl | CSCSCS(C)(=O)=O | CSCS[CH]S(C)(=O)=O + [H] | 95.9 |
| amino | CSCSCN | CSCS[CH]N + [H] | 90.2 |
| hydroxymethyl | CSCSCCO | CSCS[CH]CO + [H] | 95.3 |
| methoxycarbonyl | COC(=O)CSCSC | COC(=O)[CH]SCSC + [H] | 87.5 |
| 4-fluorophenyl | CSCSCc1ccc(F)cc1 | CSCS[CH]c1ccc(F)cc1 + [H] | 85.6 |
| dimethylamino | CSCSCN(C)C | CSCS[CH]N(C)C + [H] | 89.9 |
| isopropyl | CSCSCC(C)C | CSCS[CH]C(C)C + [H] | 94.1 |
| mercapto | CSCSCS | CSCS[CH]S + [H] | 90.6 |
| benzyl | CSCSCCc1ccccc1 | CSCS[CH]Cc1ccccc1 + [H] | 94.3 |